Conformers (calculated, isolated molecules, atoms numbered as in the SMILES, hydrogens last, from a machine-learned potential, ±0.1 kcal/mol)

COC(=O)c1cccc(SC)n1:

conformer: shape | energy above the lowest (kcal/mol)
1: C1-O2-C3-O4 0°; O2-C3-C5-C6 -180°; C8-C9-S10-C11 180° | 0.00
2: C1-O2-C3-O4 0°; O2-C3-C5-C6 -1°; C8-C9-S10-C11 -180° | 0.89

O=C(O)[C@H]1C[C@@H]1c1ccc(C(F)(F)F)cc1:

1: O1-C2-O3-H17 0°; O1-C2-C4-C5 -32°; C5-C6-C7-C8 49°; C9-C10-C11-F12 82° | 0.00
2: O1-C2-O3-H17 0°; O1-C2-C4-C5 -31°; C5-C6-C7-C8 -127°; C9-C10-C11-F12 -153° | 0.01
3: O1-C2-O3-H17 0°; O1-C2-C4-C5 -32°; C5-C6-C7-C8 55°; C9-C10-C11-F12 165° | 0.02
4: O1-C2-O3-H17 0°; O1-C2-C4-C5 148°; C5-C6-C7-C8 -121°; C9-C10-C11-F12 33° | 1.08
5: O1-C2-O3-H17 -177°; O1-C2-C4-C5 153°; C5-C6-C7-C8 -126°; C9-C10-C11-F12 150° | 7.96

CO[C@H]1NC(=O)[C@@H]1S(C)(=O)=O:

1: C1-O2-C3-N4 177°; C5-C7-S8-C9 65° | 0.00
2: C1-O2-C3-N4 77°; C5-C7-S8-C9 66° | 0.83
3: C1-O2-C3-N4 -56°; C5-C7-S8-C9 66° | 1.44
4: C1-O2-C3-N4 178°; C5-C7-S8-C9 -27° | 2.86

OCC[C@H]1CCC[C@H]2CCCN([C@H](O)c3ccc(C(F)(F)F)s3)[C@H]21:

1: H25-O1-C2-C3 58°; O1-C2-C3-C4 51°; C2-C3-C4-C5 61°; C11-N12-C13-O14 -73°; N12-C13-O14-H45 173° | 0.00
2: H25-O1-C2-C3 -63°; O1-C2-C3-C4 176°; C2-C3-C4-C5 70°; C11-N12-C13-O14 -77°; N12-C13-O14-H45 67° | 0.10
3: H25-O1-C2-C3 -7°; O1-C2-C3-C4 79°; C2-C3-C4-C5 168°; C11-N12-C13-O14 174°; N12-C13-O14-H45 -46°; hydrogen bond O1-H···N12 1.80 Å; hydrogen bond O14-H···O1 1.98 Å | 0.24
4: H25-O1-C2-C3 65°; O1-C2-C3-C4 -178°; C2-C3-C4-C5 87°; C11-N12-C13-O14 78°; N12-C13-O14-H45 177°; C3 on C4 equatorial; C9 on C8 equatorial; N12 on C24 axial; C7 on C8 axial; C13 on N12 equatorial; C4 on C24 equatorial | 2.39
5: H25-O1-C2-C3 -180°; O1-C2-C3-C4 -67°; C2-C3-C4-C5 148°; C11-N12-C13-O14 -70°; N12-C13-O14-H45 174° | 2.53